## Bonds broken and formed (calculated, gas phase, 298.15 K, bond dissociation enthalpies in kJ/mol, machine-learned potential, ±2 kJ/mol)

CC(C)C1CCC1c1ccc(N)cc1 + hydrogen, [H][H] -> ammonia, N + CC(C)C1CCC1c1ccccc1
Broken: N-C in CC(C)C1CCC1c1ccc(N)cc1 434.6, H-H in hydrogen, [H][H] 435.4
Formed: N-H in ammonia, N 448.6, C-H in CC(C)C1CCC1c1ccccc1 472.2
ΔH = 870.0 - 920.8 = -50.8 kJ/mol

CC1CCC1C + hydrogen peroxide, OO -> CC1CCC1O + methanol, CO
Broken: C-C in CC1CCC1C 381.4, O-O in hydrogen peroxide, OO 209.5
Formed: C-O in CC1CCC1O 411.5, C-O in methanol, CO 384.1
ΔH = 590.9 - 795.6 = -204.7 kJ/mol

CC1CCC1C(N)=O + hydrogen peroxide, OO -> NC(=O)O + CC1CCC1O
Broken: C-C in CC1CCC1C(N)=O 372.9, O-O in hydrogen peroxide, OO 209.5
Formed: C-O in NC(=O)O 457.1, C-O in CC1CCC1O 411.5
ΔH = 582.4 - 868.6 = -286.2 kJ/mol

CCC1CCC1C#N + hydrogen chloride, Cl -> CCC1CCC1Cl + hydrogen cyanide, C#N
Broken: C-C in CCC1CCC1C#N 515.2, Cl-H in hydrogen chloride, Cl 431.1
Formed: C-Cl in CCC1CCC1Cl 368.6, C-H in hydrogen cyanide, C#N 528.3
ΔH = 946.3 - 896.9 = 49.4 kJ/mol

CN(C)C1CCC1c1ccc([N+](=O)[O-])cc1 + chlorine, ClCl -> CN(C)C1CCC1c1ccc([N+](=O)[O-])c(Cl)c1 + hydrogen chloride, Cl
Broken: C-H in CN(C)C1CCC1c1ccc([N+](=O)[O-])cc1 482.5, Cl-Cl in chlorine, ClCl 242.0
Formed: C-Cl in CN(C)C1CCC1c1ccc([N+](=O)[O-])c(Cl)c1 387.0, H-Cl in hydrogen chloride, Cl 431.1
ΔH = 724.5 - 818.1 = -93.6 kJ/mol